Calculated isomers (isolated molecules, 298.15 K, ±1.1 kJ/mol)

C5H8O2S2:

isomer	enthalpy above the lowest of these (kJ/mol)
CSCOC(=O)/C=C/S	10
CSCOC(=O)/C=C\S	0

C8H8F2O:

isomer	enthalpy above the lowest of these (kJ/mol)
CC#C/C=C/[C@@H](C=O)C(F)F	7
CC#C/C=C\[C@@H](C=O)C(F)F	0

C15H20N2O:

isomer	enthalpy above the lowest of these (kJ/mol)
O=C(Nc1cccnc1)[C@@]12CCCC[C@H]1CCC2	9
O=C(Nc1cccnc1)[C@@]12CCCC[C@@H]1CCC2	0

C8H14N2O3:

isomer	enthalpy above the lowest of these (kJ/mol)
CC(=O)N[C@@H]1CO[C@@H](NC(C)=O)C1	8
CC(=O)N[C@@H]1CO[C@H](NC(C)=O)C1	0

C11H18N6O3S2:

isomer	enthalpy above the lowest of these (kJ/mol)
CC(=O)Nc1ncsc1S(=O)(=O)N[C@@]12CCNC[C@H]1NCN2	12
CC(=O)Nc1ncsc1S(=O)(=O)N[C@@]12CCNC[C@@H]1NCN2	0

C8H13ClO2:

isomer	enthalpy above the lowest of these (kJ/mol)
CO[C@@H]1CC[C@@](Cl)(C(C)=O)C1	3
CO[C@@H]1CC[C@](Cl)(C(C)=O)C1	0

C10H12N6O5S:

isomer	enthalpy above the lowest of these (kJ/mol)
CS(=O)(=O)c1n[nH]nc1[C@@](O)(NN)C(=O)/C=C\c1cocn1	4
CS(=O)(=O)c1n[nH]nc1[C@@](O)(NN)C(=O)/C=C/c1cocn1	0

C8H10FN5O4S:

isomer	enthalpy above the lowest of these (kJ/mol)
C[C@@H]1N[C@]1(/N=N\c1noc(S(C)(=O)=O)c1F)C(N)=O	34
C[C@@H]1N[C@@]1(/N=N\c1noc(S(C)(=O)=O)c1F)C(N)=O	29
C[C@@H]1N[C@]1(/N=N/c1noc(S(C)(=O)=O)c1F)C(N)=O	5
C[C@@H]1N[C@@]1(/N=N/c1noc(S(C)(=O)=O)c1F)C(N)=O	0